## Enthalpies of homolysis, computed (gas phase, 298.15 K, ±0.5 kcal/mol)

### C1CC2CCOC2CN1

bond: radicals formed, enthalpy of homolysis (kcal/mol)
C-H: [CH]1CC2CCOC2CN1 + [H] (hydrogen atom), 93.6
C-H: [CH]1CNCC2OCCC12 + [H] (hydrogen atom), 98.8
C-H: C1C[C]2CCOC2CN1 + [H] (hydrogen atom), 97.4
C-H: [CH]1COC2CNCCC12 + [H] (hydrogen atom), 98.9
C-H: [CH]1CC2CCNCC2O1 + [H] (hydrogen atom), 93.5
C-H: C1CC2CCO[C]2CN1 + [H] (hydrogen atom), 94.2
C-H: [CH]1NCCC2CCOC12 + [H] (hydrogen atom), 93.7
N-H: C1CC2CCOC2C[N]1 + [H] (hydrogen atom), 96.7

### C1CC2CCOC2CO1

C-H: [CH]1CC2CCOC2CO1 + [H] (hydrogen atom), 97.2
C-H: [CH]1COCC2OCCC12 + [H] (hydrogen atom), 99.7
C-H: C1C[C]2CCOC2CO1 + [H] (hydrogen atom), 96.9
C-H: [CH]1COC2COCCC12 + [H] (hydrogen atom), 98.7
C-H: [CH]1CC2CCOCC2O1 + [H] (hydrogen atom), 93.4
C-H: C1CC2CCO[C]2CO1 + [H] (hydrogen atom), 93.4
C-H: [CH]1OCCC2CCOC12 + [H] (hydrogen atom), 95.5

### C1CC2CCOC2N1

C-H: [CH]1CC2CCOC2N1 + [H] (hydrogen atom), 90.1
C-H: [CH]1CNC2OCCC12 + [H] (hydrogen atom), 97.0
C-H: C1C[C]2CCOC2N1 + [H] (hydrogen atom), 99.0
C-H: [CH]1COC2NCCC12 + [H] (hydrogen atom), 96.5
C-H: [CH]1CC2CCNC2O1 + [H] (hydrogen atom), 92.4
C-H: C1CC2CCO[C]2N1 + [H] (hydrogen atom), 93.9
N-H: C1CC2CCOC2[N]1 + [H] (hydrogen atom), 96.0

### C1CC2CCOCC2N1

C-H: [CH]1CC2CCOCC2N1 + [H] (hydrogen atom), 91.6
C-H: [CH]1CNC2COCCC12 + [H] (hydrogen atom), 98.1
C-H: C1C[C]2CCOCC2N1 + [H] (hydrogen atom), 96.4
C-H: [CH]1COCC2NCCC12 + [H] (hydrogen atom), 99.5
C-H: [CH]1CC2CCNC2CO1 + [H] (hydrogen atom), 96.6
C-H: [CH]1OCCC2CCNC12 + [H] (hydrogen atom), 97.6
C-H: C1CC2CCOC[C]2N1 + [H] (hydrogen atom), 91.8
N-H: C1CC2CCOCC2[N]1 + [H] (hydrogen atom), 92.9